Calculated positions (Å) and forces (eV/Å, ±0.009), a distorted molecule. Atoms in the order of the SMILES, hydrogens last

## C=C/C=C(/C(=O)S(C)(=O)=O)[C@H]1CO1

Energy above the relaxed shape: 11.032 eV

23
positions, forces
C 2.725 -1.745 -2.071 -10.139 2.746 4.704
C 2.346 -0.603 -1.160 -10.798 -13.661 -10.170
C 0.912 -0.590 -0.932 10.338 11.542 7.120
C 0.475 0.333 0.038 1.589 1.653 1.682
C -0.874 0.511 0.564 -3.477 0.997 -1.813
O -1.431 1.378 1.239 2.154 -1.101 -0.134
S -2.257 -0.577 -0.282 1.433 3.456 -7.733
C -3.806 -0.025 0.322 -0.030 -1.131 -2.917
O -1.913 -1.837 0.153 0.584 -4.997 2.268
O -2.264 -0.479 -1.863 -0.119 0.504 5.395
C 1.385 1.441 0.810 -12.230 4.157 -12.835
C 1.734 1.460 2.053 0.917 -11.611 -0.614
O 2.590 1.375 0.901 11.429 -3.200 2.682
H 1.567 -2.442 -2.254 4.320 1.850 -0.085
H 3.583 -1.891 -2.519 4.238 -1.080 -1.975
H 3.025 -0.173 -0.847 10.797 8.503 5.831
H 0.231 -1.117 -1.083 -9.587 -9.277 -4.083
H -3.693 -0.282 1.325 -0.266 0.807 2.181
H -3.837 1.054 -0.094 -0.951 -1.971 1.128
H -4.440 -0.964 -0.071 0.785 2.725 0.192
H 1.347 2.578 0.294 -2.251 -2.351 0.825
H 1.487 0.650 2.680 0.604 -1.835 0.080
H 1.740 2.151 2.559 0.662 13.274 8.269